Conformers, computed (isolated molecules, atoms numbered as in the SMILES, hydrogens last, machine-learned potential, ±0.1 kcal/mol)

COC(CC(C)=O)(OC)c1ccc(C)cc1

{"conformer": "1", "shape": "C1-O2-C3-C4 -55°; O2-C3-C4-C5 -58°; C3-C4-C5-C6 -98°; O2-C3-O8-C9 55°; O2-C3-C10-C11 20°", "energy_above_the_lowest_kcal_per_mol": 0.00}
{"conformer": "2", "shape": "C1-O2-C3-C4 -175°; O2-C3-C4-C5 -69°; C3-C4-C5-C6 81°; O2-C3-O8-C9 -61°; O2-C3-C10-C11 34°", "energy_above_the_lowest_kcal_per_mol": 2.14}
{"conformer": "3", "shape": "C1-O2-C3-C4 178°; O2-C3-C4-C5 -33°; C3-C4-C5-C6 87°; O2-C3-O8-C9 61°; O2-C3-C10-C11 -43°", "energy_above_the_lowest_kcal_per_mol": 2.33}
{"conformer": "4", "shape": "C1-O2-C3-C4 57°; O2-C3-C4-C5 166°; C3-C4-C5-C6 -100°; O2-C3-O8-C9 -55°; O2-C3-C10-C11 -29°", "energy_above_the_lowest_kcal_per_mol": 2.36}

COC(=O)/C=C/C(=O)OCCCO

{"conformer": "1", "shape": "C1-O2-C3-O4 0°; O2-C3-C5-C6 180°; C5-C6-C7-O8 0°; C6-C7-O9-C10 -178°; C7-O9-C10-C11 -96°; hydrogen bond O13-H···O8 2.00 Å", "energy_above_the_lowest_kcal_per_mol": 0.00}
{"conformer": "2", "shape": "C1-O2-C3-O4 0°; O2-C3-C5-C6 0°; C5-C6-C7-O8 -3°; C6-C7-O9-C10 180°; C7-O9-C10-C11 95°; hydrogen bond O13-H···O8 2.01 Å", "energy_above_the_lowest_kcal_per_mol": 0.67}
{"conformer": "3", "shape": "C1-O2-C3-O4 0°; O2-C3-C5-C6 180°; C5-C6-C7-O8 1°; C6-C7-O9-C10 -179°; C7-O9-C10-C11 -178°", "energy_above_the_lowest_kcal_per_mol": 2.77}
{"conformer": "4", "shape": "C1-O2-C3-O4 0°; O2-C3-C5-C6 -179°; C5-C6-C7-O8 1°; C6-C7-O9-C10 -179°; C7-O9-C10-C11 82°", "energy_above_the_lowest_kcal_per_mol": 3.09}
{"conformer": "5", "shape": "C1-O2-C3-O4 0°; O2-C3-C5-C6 -180°; C5-C6-C7-O8 -179°; C6-C7-O9-C10 -177°; C7-O9-C10-C11 -98°; hydrogen bond O13-H···O8 1.97 Å", "energy_above_the_lowest_kcal_per_mol": 3.47}

O=C(Nc1nn[nH]n1)Oc1ccc2[nH]cnc2c1O

{"conformer": "1", "shape": "O1-C2-N3-C4 -1°; C2-N3-C4-N5 -172°; O1-C2-O9-C10 9°; C2-O9-C10-C11 -108°; C17-C18-O19-H26 2°", "energy_above_the_lowest_kcal_per_mol": 0.00}
{"conformer": "2", "shape": "O1-C2-N3-C4 -175°; C2-N3-C4-N5 175°; O1-C2-O9-C10 6°; C2-O9-C10-C11 -108°; C17-C18-O19-H26 2°", "energy_above_the_lowest_kcal_per_mol": 0.92}
{"conformer": "3", "shape": "O1-C2-N3-C4 3°; C2-N3-C4-N5 -23°; O1-C2-O9-C10 -7°; C2-O9-C10-C11 107°; C17-C18-O19-H26 -3°", "energy_above_the_lowest_kcal_per_mol": 1.68}
{"conformer": "4", "shape": "O1-C2-N3-C4 -177°; C2-N3-C4-N5 -36°; O1-C2-O9-C10 3°; C2-O9-C10-C11 -109°; C17-C18-O19-H26 2°", "energy_above_the_lowest_kcal_per_mol": 2.00}
{"conformer": "5", "shape": "O1-C2-N3-C4 6°; C2-N3-C4-N5 173°; O1-C2-O9-C10 10°; C2-O9-C10-C11 129°; C17-C18-O19-H26 -141°; hydrogen bond O19-H···O1 1.82 Å", "energy_above_the_lowest_kcal_per_mol": 2.16}

O/N=C/[C@H]1C[C@H]2CCC[C@@H]21

{"conformer": "1", "shape": "H11-O1-N2-C3 180°; N2-C3-C4-C5 128°", "energy_above_the_lowest_kcal_per_mol": 0.00}
{"conformer": "2", "shape": "H11-O1-N2-C3 -180°; N2-C3-C4-C5 2°", "energy_above_the_lowest_kcal_per_mol": 0.31}
{"conformer": "3", "shape": "H11-O1-N2-C3 179°; N2-C3-C4-C5 -111°", "energy_above_the_lowest_kcal_per_mol": 0.51}

O/N=C/[C@H]1C[C@@H]2CCC[C@H]21

{"conformer": "1", "shape": "H11-O1-N2-C3 -179°; N2-C3-C4-C5 7°", "energy_above_the_lowest_kcal_per_mol": 0.00}
{"conformer": "2", "shape": "H11-O1-N2-C3 180°; N2-C3-C4-C5 132°", "energy_above_the_lowest_kcal_per_mol": 0.40}
{"conformer": "3", "shape": "H11-O1-N2-C3 179°; N2-C3-C4-C5 -110°", "energy_above_the_lowest_kcal_per_mol": 0.91}

O/N=C/[C@H]1C[C@@H]2CCC[C@@H]21

{"conformer": "1", "shape": "H11-O1-N2-C3 -180°; N2-C3-C4-C5 131°", "energy_above_the_lowest_kcal_per_mol": 0.00}
{"conformer": "2", "shape": "H11-O1-N2-C3 -180°; N2-C3-C4-C5 5°", "energy_above_the_lowest_kcal_per_mol": 0.19}
{"conformer": "3", "shape": "H11-O1-N2-C3 179°; N2-C3-C4-C5 -111°", "energy_above_the_lowest_kcal_per_mol": 0.37}
{"conformer": "4", "shape": "H11-O1-N2-C3 179°; N2-C3-C4-C5 129°", "energy_above_the_lowest_kcal_per_mol": 2.12}
{"conformer": "5", "shape": "H11-O1-N2-C3 -180°; N2-C3-C4-C5 5°", "energy_above_the_lowest_kcal_per_mol": 2.57}